Computed positions (Å), molecules relaxed and distorted. Atoms in the order of the SMILES, hydrogens last

**CS[C@@H]1C[C@@H]1F**

3.359 eV higher:
Positions:
C1 0.008 -0.252 -2.109
S2 0.842 0.789 -0.914
C3 -0.365 0.492 0.470
C4 0.194 0.635 1.689
C5 -0.221 -0.706 1.216
F6 0.993 -1.761 0.774
H7 0.025 -1.255 -1.709
H8 -1.005 0.037 -2.304
H9 0.359 0.119 -3.016
H10 -1.331 1.022 0.280
H11 1.505 0.764 1.720
H12 -0.035 0.884 2.590
H13 -1.156 -1.306 1.470

Relaxed:
Positions:
C1 -0.035 -0.145 -2.174
S2 0.685 0.991 -0.974
C3 -0.307 0.593 0.433
C4 0.394 0.547 1.780
C5 -0.107 -0.703 1.159
F6 0.812 -1.586 0.675
H7 0.129 -1.173 -1.862
H8 -1.099 0.048 -2.299
H9 0.469 0.033 -3.121
H10 -1.320 0.972 0.418
H11 1.464 0.688 1.753
H12 -0.115 0.944 2.645
H13 -0.969 -1.210 1.565

**COCC(=O)CCC(=O)c1ccc(C)cc1**

0.632 eV higher:
Positions:
C1 -4.088 -3.866 -1.950
O2 -3.106 -3.385 -1.080
C3 -1.864 -3.093 -1.735
C4 -0.856 -2.531 -0.815
O5 0.313 -2.606 -1.099
C6 -1.399 -1.914 0.471
C7 -0.381 -0.902 1.038
C8 -0.169 0.277 0.049
O9 -0.858 0.380 -0.896
C10 0.842 1.320 0.447
C11 1.592 1.266 1.562
C12 2.521 2.231 1.874
C13 2.693 3.368 0.984
C14 3.714 4.429 1.304
C15 1.839 3.467 -0.159
C16 0.985 2.443 -0.434
H17 -4.964 -4.029 -1.400
H18 -4.300 -3.070 -2.706
H19 -3.767 -4.750 -2.457
H20 -1.452 -3.979 -2.245
H21 -2.048 -2.307 -2.531
H22 -1.566 -2.677 1.221
H23 -2.339 -1.428 0.260
H24 0.640 -1.375 1.208
H25 -0.643 -0.531 2.032
H26 1.510 0.412 2.240
H27 3.117 2.132 2.764
H28 4.007 4.417 2.347
H29 4.555 4.247 0.709
H30 3.296 5.388 1.061
H31 1.953 4.281 -0.803
H32 0.325 2.486 -1.314

Relaxed:
Positions:
C1 -4.079 -3.851 -1.968
O2 -3.088 -3.393 -1.077
C3 -1.889 -3.102 -1.751
C4 -0.865 -2.540 -0.790
O5 0.313 -2.612 -1.062
C6 -1.368 -1.889 0.475
C7 -0.353 -0.908 1.025
C8 -0.190 0.277 0.094
O9 -0.868 0.371 -0.912
C10 0.807 1.328 0.441
C11 1.608 1.251 1.579
C12 2.527 2.255 1.861
C13 2.668 3.353 1.015
C14 3.683 4.423 1.298
C15 1.858 3.427 -0.121
C16 0.942 2.429 -0.408
H17 -4.971 -4.054 -1.383
H18 -4.306 -3.093 -2.724
H19 -3.762 -4.768 -2.474
H20 -1.468 -3.990 -2.230
H21 -2.049 -2.339 -2.525
H22 -1.568 -2.688 1.192
H23 -2.322 -1.408 0.271
H24 0.618 -1.389 1.147
H25 -0.658 -0.540 2.006
H26 1.523 0.411 2.252
H27 3.142 2.184 2.747
H28 3.988 4.412 2.343
H29 4.575 4.275 0.688
H30 3.286 5.411 1.065
H31 1.951 4.277 -0.785
H32 0.315 2.482 -1.286

**CC#Cc1cccc(/C=C/CO)c1**

Relaxed:
Positions:
C1 4.705 -0.871 2.705
C2 3.498 -0.954 1.891
C3 2.495 -1.023 1.218
C4 1.308 -1.102 0.425
C5 1.037 -2.237 -0.343
C6 -0.125 -2.297 -1.104
C7 -1.019 -1.237 -1.112
C8 -0.763 -0.087 -0.356
C9 -1.665 1.071 -0.339
C10 -2.743 1.261 -1.108
C11 -3.594 2.484 -1.025
O12 -3.650 3.178 -2.266
C13 0.401 -0.038 0.409
H14 5.595 -0.961 2.086
H15 4.751 0.083 3.229
H16 4.725 -1.667 3.446
H17 1.733 -3.063 -0.332
H18 -0.334 -3.179 -1.691
H19 -1.922 -1.308 -1.702
H20 -1.408 1.847 0.377
H21 -3.031 0.532 -1.857
H22 -3.230 3.137 -0.225
H23 -4.626 2.221 -0.800
H24 -2.749 3.368 -2.531
H25 0.613 0.841 1.004

4.218 eV higher:
Positions:
C1 4.672 -0.892 2.714
C2 3.551 -0.888 1.957
C3 2.488 -1.077 1.283
C4 1.295 -0.978 0.279
C5 1.117 -2.281 -0.377
C6 -0.052 -2.191 -1.111
C7 -1.068 -1.287 -1.081
C8 -0.867 -0.078 -0.381
C9 -1.727 1.018 -0.320
C10 -2.717 1.203 -1.105
C11 -3.586 2.513 -0.961
O12 -3.559 3.160 -2.371
C13 0.422 -0.012 0.499
H14 5.571 -0.969 2.042
H15 4.756 0.007 3.174
H16 4.823 -1.599 3.512
H17 1.746 -3.062 -0.380
H18 -0.217 -3.274 -1.560
H19 -1.986 -1.331 -1.701
H20 -1.308 1.860 0.242
H21 -3.029 0.588 -1.769
H22 -3.198 3.090 -0.199
H23 -4.685 2.298 -0.885
H24 -2.703 3.299 -2.397
H25 0.566 0.827 1.041

**CC(=O)CC(=O)OC(=O)C[N+](=O)[O-]**

Relaxed:
Positions:
C1 0.463 1.561 -2.382
C2 -0.360 0.831 -1.362
O3 -0.786 1.362 -0.362
C4 -0.617 -0.638 -1.665
C5 -1.465 -1.361 -0.654
O6 -2.440 -1.986 -0.920
O7 -1.129 -1.245 0.693
C8 0.105 -0.844 1.097
O9 1.120 -1.001 0.493
C10 -0.029 -0.181 2.443
N11 1.326 0.019 3.019
O12 1.816 -0.934 3.601
O13 1.849 1.107 2.851
H14 0.496 2.618 -2.138
H15 1.475 1.152 -2.374
H16 0.058 1.414 -3.381
H17 -1.137 -0.721 -2.618
H18 0.346 -1.140 -1.765
H19 -0.493 0.791 2.303
H20 -0.599 -0.804 3.123

0.529 eV higher:
Positions:
C1 0.460 1.578 -2.349
C2 -0.318 0.818 -1.336
O3 -0.765 1.403 -0.351
C4 -0.598 -0.646 -1.660
C5 -1.439 -1.319 -0.621
O6 -2.455 -2.007 -0.910
O7 -1.133 -1.236 0.694
C8 0.103 -0.839 1.096
O9 1.116 -1.001 0.499
C10 0.010 -0.183 2.407
N11 1.361 0.027 3.053
O12 1.812 -0.927 3.593
O13 1.853 1.108 2.816
H14 0.495 2.628 -2.176
H15 1.536 1.167 -2.410
H16 0.061 1.415 -3.380
H17 -1.138 -0.721 -2.594
H18 0.352 -1.114 -1.773
H19 -0.489 0.781 2.308
H20 -0.618 -0.803 3.114

**C=C[C@@H](S/C=C/C(=O)O)c1ccc(OC)cc1**

2.858 eV higher:
Positions:
C1 -0.013 -2.817 -3.538
C2 0.331 -2.459 -2.197
C3 -0.435 -1.501 -1.413
S4 -1.263 -2.519 -0.150
C5 -1.972 -1.243 0.918
C6 -2.737 -1.601 1.986
C7 -3.218 -0.425 2.605
O8 -2.978 0.779 2.498
O9 -3.979 -0.865 3.800
C10 0.408 -0.334 -0.788
C11 1.447 -0.664 -0.027
C12 2.304 0.267 0.601
C13 2.014 1.670 0.264
O14 2.830 2.551 0.842
C15 2.569 3.906 0.528
C16 1.042 1.867 -0.650
C17 0.230 0.939 -1.186
H18 0.643 -3.422 -4.041
H19 -0.906 -2.285 -4.042
H20 1.254 -2.889 -1.796
H21 -1.222 -1.046 -2.061
H22 -1.653 -0.268 0.655
H23 -2.985 -2.504 2.325
H24 -4.319 -0.134 4.220
H25 1.648 -1.716 0.269
H26 3.068 0.069 1.151
H27 1.592 4.219 0.955
H28 2.647 4.130 -0.411
H29 3.230 4.456 1.172
H30 0.763 2.920 -0.900
H31 -0.636 1.137 -1.805

Relaxed:
Positions:
C1 0.015 -2.751 -3.528
C2 0.344 -2.458 -2.271
C3 -0.431 -1.496 -1.420
S4 -1.265 -2.519 -0.140
C5 -1.931 -1.294 0.883
C6 -2.722 -1.545 1.935
C7 -3.215 -0.415 2.732
O8 -3.002 0.756 2.524
O9 -3.974 -0.836 3.770
C10 0.434 -0.420 -0.821
C11 1.481 -0.726 0.056
C12 2.271 0.271 0.590
C13 2.027 1.610 0.267
O14 2.851 2.515 0.852
C15 2.591 3.882 0.588
C16 0.990 1.933 -0.598
C17 0.202 0.911 -1.133
H18 0.604 -3.440 -4.115
H19 -0.850 -2.303 -3.999
H20 1.212 -2.915 -1.810
H21 -1.213 -1.037 -2.026
H22 -1.671 -0.267 0.655
H23 -3.016 -2.541 2.230
H24 -4.254 -0.038 4.232
H25 1.663 -1.755 0.336
H26 3.078 0.043 1.272
H27 1.590 4.161 0.921
H28 2.697 4.106 -0.474
H29 3.330 4.441 1.151
H30 0.773 2.957 -0.857
H31 -0.609 1.170 -1.802

**C=CCCC(=S)Cl**

5.942 eV higher:
Positions:
C1 -0.328 -1.505 1.921
C2 0.747 -0.960 1.122
C3 0.099 0.574 0.535
C4 0.004 0.279 -1.127
C5 -0.240 1.429 -1.842
S6 0.618 2.418 -2.665
Cl7 -2.108 2.074 -1.680
H8 -1.106 -1.158 2.192
H9 0.416 -2.462 2.430
H10 1.592 -1.183 0.742
H11 0.847 1.231 0.593
H12 -0.820 0.740 0.736
H13 -0.736 -0.655 -1.267
H14 1.079 -0.293 -1.466

Relaxed:
Positions:
C1 -0.131 -1.555 1.939
C2 0.603 -0.875 1.061
C3 0.148 0.378 0.381
C4 0.065 0.178 -1.141
C5 -0.352 1.437 -1.838
S6 0.598 2.407 -2.696
Cl7 -2.041 1.804 -1.581
H8 -1.121 -1.219 2.220
H9 0.237 -2.459 2.402
H10 1.591 -1.238 0.799
H11 0.853 1.189 0.580
H12 -0.825 0.679 0.767
H13 -0.661 -0.608 -1.361
H14 1.037 -0.117 -1.532

**CC(=O)NC[C@@H](O)[C@@H](O)CC#N**

Relaxed:
Positions:
C1 0.657 3.061 0.962
C2 -0.246 2.115 0.221
O3 -0.828 2.453 -0.811
N4 -0.389 0.886 0.748
C5 -1.307 -0.082 0.184
C6 -0.828 -0.816 -1.065
O7 -0.610 0.072 -2.144
C8 0.460 -1.641 -0.956
O9 1.596 -0.814 -0.870
C10 0.520 -2.625 0.209
C11 0.682 -1.961 1.502
N12 0.789 -1.409 2.512
H13 1.140 2.599 1.819
H14 0.063 3.910 1.295
H15 1.411 3.434 0.274
H16 0.185 0.603 1.525
H17 -2.223 0.444 -0.085
H18 -1.556 -0.800 0.963
H19 -1.633 -1.513 -1.331
H20 -0.833 0.975 -1.854
H21 0.505 -2.240 -1.873
H22 1.452 -0.124 -1.527
H23 -0.380 -3.238 0.235
H24 1.372 -3.288 0.065

10.884 eV higher:
Positions:
C1 0.600 3.012 1.028
C2 -0.324 2.154 0.259
O3 -0.738 2.454 -0.971
N4 -0.369 0.856 0.688
C5 -1.249 0.056 0.206
C6 -0.956 -0.670 -0.857
O7 -0.503 0.036 -2.074
C8 0.552 -1.602 -1.069
O9 1.629 -0.764 -0.894
C10 0.710 -2.720 0.198
C11 0.633 -2.028 1.492
N12 0.828 -1.400 2.318
H13 1.185 2.668 2.008
H14 -0.079 3.889 1.282
H15 1.459 3.388 0.155
H16 0.203 0.820 1.468
H17 -2.163 0.478 -0.079
H18 -1.537 -0.811 1.041
H19 -1.680 -1.458 -1.282
H20 -1.044 0.967 -1.848
H21 0.355 -2.138 -1.768
H22 1.513 -0.275 -1.423
H23 -0.350 -3.234 0.195
H24 1.293 -3.368 -0.051